Computed reaction enthalpies from bond strengths (gas phase, 298.15 K, bond dissociation enthalpies in kJ/mol, ±2 kJ/mol)

CC(=O)OCNCCN + [H][H] (hydrogen) -> N (ammonia) + CCNCOC(C)=O; broken N-C in CC(=O)OCNCCN 361, H-H in [H][H] (hydrogen) 435; formed N-H in N (ammonia) 449, C-H in CCNCOC(C)=O 426; ΔH 796 - 875 = -79 kJ/mol

CC(=O)CC(C)(C)C(C)C + ClCl (chlorine) -> CC(C)C(C)(C)Cl + CC(=O)CCl; broken C-C in CC(=O)CC(C)(C)C(C)C 330, Cl-Cl in ClCl (chlorine) 242; formed C-Cl in CC(C)C(C)(C)Cl 356, C-Cl in CC(=O)CCl 319; ΔH 572 - 675 = -103 kJ/mol